Calculated electron affinities of radicals (isolated molecules, 298.15 K, ±0.5 kcal/mol):

{"radical": "[O]CNc1cccc(O)c1", "anion": "[O-]CNc1cccc(O)c1", "electron_affinity_kcal_per_mol": 58.2}
{"radical": "OC[N]c1cccc(O)c1", "anion": "OC[N-]c1cccc(O)c1", "electron_affinity_kcal_per_mol": 46.2}
{"radical": "[O]c1cccc(NCO)c1", "anion": "[O-]c1cccc(NCO)c1", "electron_affinity_kcal_per_mol": 55.3}
{"radical": "[CH2]C(=O)Nc1ncc(Br)cn1", "anion": "[CH2-]C(=O)Nc1ncc(Br)cn1", "electron_affinity_kcal_per_mol": 49.7}
{"radical": "CC(=O)[N]c1ncc(Br)cn1", "anion": "CC(=O)[N-]c1ncc(Br)cn1", "electron_affinity_kcal_per_mol": 73.7}